Distorted molecules: computed positions (Å) and forces (eV/Å, ±0.009); atoms in the order of the SMILES, hydrogens last

C=C(C)[SiH2]OCS:

Energy above the relaxed shape: 0.774 eV

17
positions, forces
C 0.120 -0.151 -2.627 0.626 -0.139 -4.177
C -0.130 0.163 -1.415 0.709 4.110 3.632
C 0.226 1.671 -1.033 0.849 -4.247 3.567
Si -0.693 -1.014 -0.126 -0.278 -1.767 -1.617
O 0.378 -1.270 1.065 0.320 0.214 1.532
C 0.137 -0.947 2.457 -0.117 0.057 -1.644
S 0.054 0.830 2.751 0.297 -0.102 0.183
H -0.114 -1.114 -2.948 -0.156 -1.655 -0.704
H 0.478 0.520 -3.452 -0.278 -0.401 1.136
H -0.593 2.080 -0.543 -1.571 0.983 0.784
H 1.051 1.672 -0.235 -0.945 0.022 -1.301
H 0.482 2.210 -1.841 0.989 1.769 -2.818
H -1.984 -0.663 0.436 -0.400 0.240 0.292
H -0.829 -2.355 -0.918 0.030 1.013 0.722
H 0.900 -1.454 3.012 0.421 0.057 0.347
H -0.828 -1.321 2.761 -0.350 -0.143 0.096
H 1.374 1.059 2.652 -0.146 -0.012 -0.028

O=C=C(CCCl)Oc1ccccc1:

Energy above the relaxed shape: 1.774 eV

22
positions, forces
O -1.450 -3.487 -0.758 0.925 1.210 0.139
C -0.678 -2.596 -0.824 -3.856 -4.547 0.160
C 0.154 -1.669 -0.988 3.364 3.306 1.335
C 0.550 -1.134 -2.285 5.334 1.075 0.591
C 0.246 0.268 -2.597 -1.865 2.206 3.776
Cl -1.566 0.458 -2.822 0.404 -0.048 -0.017
O 0.899 -1.276 0.179 -0.138 -0.796 -1.246
C 0.399 -0.276 0.975 -4.893 -0.532 -4.159
C -0.926 0.259 0.711 2.079 1.621 3.610
C -1.364 1.340 1.631 -0.531 -4.053 -4.688
C -0.530 1.763 2.566 1.279 3.005 3.625
C 0.763 1.233 2.736 0.522 -0.266 0.553
C 1.205 0.183 1.899 2.992 2.097 3.600
H 0.315 -1.725 -3.074 -1.217 -2.045 -2.216
H 1.819 -1.173 -2.382 -3.091 0.006 0.645
H 0.474 0.950 -1.668 -0.318 -1.229 -1.836
H 0.649 0.709 -3.446 0.969 0.271 -1.485
H -1.519 -0.149 -0.057 -0.684 -0.172 -0.620
H -2.361 1.675 1.447 -0.337 0.554 0.261
H -0.905 2.643 3.226 0.959 -1.718 -0.978
H 1.433 1.576 3.571 -0.860 -0.229 -1.118
H 2.243 -0.214 1.974 -1.037 0.283 0.067

COCCC(=O)N(C)CCl:

Energy above the relaxed shape: 4.031 eV

22
positions, forces
C -2.223 1.153 1.875 -2.797 -5.207 -4.816
O -1.066 0.374 1.313 -1.160 4.398 0.335
C -0.102 1.416 1.076 2.392 -0.775 6.393
C 1.181 0.815 0.674 -3.067 0.268 -4.403
C 0.985 0.456 -0.783 0.588 1.823 -0.205
O 1.141 1.336 -1.642 -0.159 -0.903 0.387
N 0.611 -0.788 -1.088 -1.869 -2.285 -5.968
C 0.527 -1.088 -2.673 3.320 -4.814 5.340
C 0.329 -1.975 -0.376 1.617 5.563 6.595
Cl 1.900 -2.730 0.049 0.097 -0.701 0.082
H -2.655 1.958 1.221 0.848 -0.941 0.169
H -2.994 0.255 1.943 1.027 2.138 -0.210
H -2.164 1.493 2.803 1.426 1.461 4.068
H -0.288 2.336 0.604 -1.277 0.513 -1.575
H 0.270 1.900 2.186 -1.473 -1.161 -2.091
H 1.882 1.530 0.667 2.703 2.500 0.094
H 1.511 -0.033 1.057 1.061 -3.456 3.093
H 0.774 -0.233 -3.104 0.397 3.481 -2.391
H 1.419 -1.877 -2.746 -1.677 1.722 -0.330
H -0.334 -1.666 -2.845 -1.376 0.121 -0.497
H -0.108 -1.422 0.672 1.023 -2.376 -2.304
H -0.339 -2.705 -0.620 -1.642 -1.368 -1.767

O=C(O)c1cccc(CC(F)F)c1:

Energy above the relaxed shape: 0.389 eV

21
positions, forces
O 2.046 2.727 0.882 -0.029 -0.071 -0.028
C 0.855 2.642 1.046 -0.224 0.139 0.105
O 0.150 3.579 1.712 0.033 -0.022 -0.018
C 0.012 1.526 0.552 2.161 -0.739 -0.780
C -1.316 1.412 0.707 -3.008 5.151 3.470
C -2.102 0.423 0.266 -0.501 -2.142 -1.155
C -1.470 -0.600 -0.430 -0.176 -0.401 -0.209
C -0.091 -0.572 -0.644 -0.003 -0.011 -0.010
C 0.598 -1.692 -1.375 -0.042 0.000 -0.006
C 0.912 -2.852 -0.463 0.012 -0.008 0.042
F 1.600 -3.802 -1.149 -0.004 0.004 -0.001
F -0.239 -3.434 -0.030 0.004 0.007 -0.008
C 0.642 0.499 -0.147 0.482 -0.067 -0.127
H 0.791 4.249 1.980 -0.017 -0.017 -0.003
H -1.846 2.292 1.301 1.148 -1.896 -1.281
H -3.170 0.389 0.419 0.085 0.166 0.089
H -2.049 -1.431 -0.811 0.043 -0.036 -0.025
H -0.021 -2.076 -2.185 0.011 0.002 0.006
H 1.539 -1.346 -1.800 0.020 0.002 -0.005
H 1.495 -2.576 0.416 -0.005 -0.004 -0.025
H 1.712 0.561 -0.302 0.011 -0.055 -0.030

O=C[C@H](CC(=O)O)[C@@H]1CO1:

Energy above the relaxed shape: 0.388 eV

18
positions, forces
O 1.590 -1.298 -1.595 -0.515 -2.322 -4.213
C 1.443 -0.779 -0.578 3.954 3.275 4.982
C 0.255 -0.578 0.265 -1.454 -0.350 -0.107
C -0.973 -0.731 -0.617 -0.444 0.022 0.208
C -1.032 0.302 -1.708 -0.058 0.031 -0.020
O -0.281 1.235 -1.835 0.015 -0.022 0.005
O -2.057 0.072 -2.547 0.019 -0.007 0.022
C 0.254 0.685 1.084 0.211 0.103 -0.057
C 0.826 0.701 2.430 0.014 -0.037 -0.025
O -0.590 0.648 2.239 -0.011 -0.078 -0.083
H 2.448 -0.343 -0.050 -1.711 -0.603 -0.617
H 0.260 -1.406 0.985 0.025 -0.009 -0.028
H -1.881 -0.645 -0.019 -0.052 -0.005 -0.055
H -0.990 -1.711 -1.091 -0.007 -0.018 0.006
H -2.028 0.772 -3.212 -0.001 0.008 -0.009
H 0.207 1.615 0.532 0.005 -0.028 0.000
H 1.264 -0.206 2.828 -0.004 0.021 -0.012
H 1.196 1.630 2.841 0.014 0.017 0.003

OOc1ccc(Cl)o1:

Energy above the relaxed shape: 0.214 eV

11
positions, forces
O 1.708 0.609 -1.994 0.044 0.921 0.195
O 1.833 -0.187 -0.771 0.383 -0.380 0.173
C 0.704 -0.094 -0.092 -0.341 -0.665 -1.312
C 0.337 0.560 0.995 -0.706 1.706 2.032
C -1.051 0.240 1.262 1.123 -1.364 -1.162
C -1.335 -0.680 0.276 -2.420 0.955 1.871
Cl -2.810 -1.572 0.031 0.923 0.478 -0.045
O -0.364 -0.835 -0.568 1.569 -0.917 -1.350
H 1.569 -0.081 -2.634 -0.105 -0.609 -0.460
H 0.932 1.263 1.573 -0.064 -0.353 -0.307
H -1.632 0.486 2.111 -0.407 0.227 0.365